Computed conformers (isolated molecules, atoms numbered as in the SMILES, hydrogens last, machine-learned potential, ±0.1 kcal/mol)

Cc1ccc([C@@H]2CC[C@@H](c3cccs3)C2=O)cc1

conformer	shape	relative energy (kcal/mol)
1	C4-C5-C6-C7 -113°; C8-C9-C10-C11 -146°	0.00
2	C4-C5-C6-C7 64°; C8-C9-C10-C11 128°	0.09
3	C4-C5-C6-C7 -179°; C8-C9-C10-C11 131°	0.28
4	C4-C5-C6-C7 -173°; C8-C9-C10-C11 148°	0.45
5	C4-C5-C6-C7 5°; C8-C9-C10-C11 -157°	1.07

Cc1ccc([C@@H]2CC[C@H](c3cccs3)C2=O)cc1

conformer	shape	relative energy (kcal/mol)
1	C4-C5-C6-C7 -8°; C8-C9-C10-C11 133°	0.00
2	C4-C5-C6-C7 -6°; C8-C9-C10-C11 134°	0.02
3	C4-C5-C6-C7 4°; C8-C9-C10-C11 -135°	0.02
4	C4-C5-C6-C7 174°; C8-C9-C10-C11 -65°	0.29
5	C4-C5-C6-C7 1°; C8-C9-C10-C11 -109°	0.47

C=CCCC(O)(O)C(F)F

conformer	shape	relative energy (kcal/mol)
1	C1-C2-C3-C4 121°; C2-C3-C4-C5 -68°; C3-C4-C5-O6 -57°; C4-C5-O6-H18 -176°; C4-C5-O7-H19 -54°	0.00
2	C1-C2-C3-C4 118°; C2-C3-C4-C5 -177°; C3-C4-C5-O6 -179°; C4-C5-O6-H18 172°; C4-C5-O7-H19 67°	1.57
3	C1-C2-C3-C4 116°; C2-C3-C4-C5 178°; C3-C4-C5-O6 -61°; C4-C5-O6-H18 68°; C4-C5-O7-H19 172°	1.61
4	C1-C2-C3-C4 -3°; C2-C3-C4-C5 -174°; C3-C4-C5-O6 58°; C4-C5-O6-H18 66°; C4-C5-O7-H19 172°	1.73
5	C1-C2-C3-C4 -128°; C2-C3-C4-C5 76°; C3-C4-C5-O6 52°; C4-C5-O6-H18 67°; C4-C5-O7-H19 171°	1.75

N#CC[C@@H]1[C@@H](OC(=O)n2nc(S)cc2N)COCN1C(F)(F)F

conformer	shape	relative energy (kcal/mol)
1	C2-C3-C4-C5 43°; C4-C5-O6-C7 -156°; C5-O6-C7-O8 -8°; O6-C7-N9-N10 -6°; N10-C11-S12-H28 1°; C3 on C4 equatorial; O6 on C5 equatorial; C20 on N19 axial; hydrogen bond N15-H···O8 2.03 Å	0.00
2	C2-C3-C4-C5 -73°; C4-C5-O6-C7 -100°; C5-O6-C7-O8 2°; O6-C7-N9-N10 6°; N10-C11-S12-H28 -1°; C3 on C4 equatorial; O6 on C5 equatorial; C20 on N19 axial; hydrogen bond N15-H···O8 2.03 Å	0.13
3	C2-C3-C4-C5 63°; C4-C5-O6-C7 -157°; C5-O6-C7-O8 -3°; O6-C7-N9-N10 3°; N10-C11-S12-H28 1°; hydrogen bond N15-H···O8 2.03 Å	0.69
4	C2-C3-C4-C5 63°; C4-C5-O6-C7 -157°; C5-O6-C7-O8 -6°; O6-C7-N9-N10 -8°; N10-C11-S12-H28 -173°; hydrogen bond N15-H···O8 2.03 Å	1.36
5	C2-C3-C4-C5 -62°; C4-C5-O6-C7 -167°; C5-O6-C7-O8 -2°; O6-C7-N9-N10 -3°; N10-C11-S12-H28 0°; hydrogen bond N15-H···O8 2.02 Å	3.07

C=C[C@@H](OC(=O)COC)C(N)=O

conformer	shape	relative energy (kcal/mol)
1	C1-C2-C3-O4 7°; C2-C3-O4-C5 -137°; C3-O4-C5-O6 14°; O4-C5-C7-O8 48°; C5-C7-O8-C9 179°	0.00
2	C1-C2-C3-O4 115°; C2-C3-O4-C5 -150°; C3-O4-C5-O6 -5°; O4-C5-C7-O8 175°; C5-C7-O8-C9 77°; hydrogen bond N11-H···O6 2.10 Å	0.16
3	C1-C2-C3-O4 115°; C2-C3-O4-C5 -150°; C3-O4-C5-O6 -6°; O4-C5-C7-O8 175°; C5-C7-O8-C9 -74°; hydrogen bond N11-H···O6 2.10 Å	0.31
4	C1-C2-C3-O4 127°; C2-C3-O4-C5 -163°; C3-O4-C5-O6 11°; O4-C5-C7-O8 -178°; C5-C7-O8-C9 -75°	0.51
5	C1-C2-C3-O4 115°; C2-C3-O4-C5 -87°; C3-O4-C5-O6 -4°; O4-C5-C7-O8 176°; C5-C7-O8-C9 76°	0.75

CCC[N@@]1[C@@H](N(C)C)[C@]1(C)C(=O)OC

conformer	shape	relative energy (kcal/mol)
1	C1-C2-C3-N4 -60°; C2-C3-N4-C5 -158°; N4-C5-N6-C7 153°; C5-C9-C11-O12 152°; C9-C11-O13-C14 -179°	0.00
2	C1-C2-C3-N4 -179°; C2-C3-N4-C5 113°; N4-C5-N6-C7 152°; C5-C9-C11-O12 156°; C9-C11-O13-C14 -179°	0.10
3	C1-C2-C3-N4 -177°; C2-C3-N4-C5 -158°; N4-C5-N6-C7 154°; C5-C9-C11-O12 -6°; C9-C11-O13-C14 178°	0.55
4	C1-C2-C3-N4 -180°; C2-C3-N4-C5 114°; N4-C5-N6-C7 -86°; C5-C9-C11-O12 -8°; C9-C11-O13-C14 179°	0.66
5	C1-C2-C3-N4 -179°; C2-C3-N4-C5 114°; N4-C5-N6-C7 153°; C5-C9-C11-O12 -13°; C9-C11-O13-C14 179°	0.66